Bonds broken and formed, computed (gas phase, 298.15 K, bond dissociation enthalpies in kJ/mol, ±1.9 kJ/mol)

N#CCC(=O)NO + N → N#CN + CC(=O)NO: ΔH 26 kJ/mol
  broken: C-C in N#CCC(=O)NO 477, N-H in N 449
  formed: C-N in N#CN 489, C-H in CC(=O)NO 411

NCCC(=O)NO + Cl → NCC(Cl)C(=O)NO + [H][H]: ΔH 71 kJ/mol
  broken: C-H in NCCC(=O)NO 399, Cl-H in Cl 431
  formed: C-Cl in NCC(Cl)C(=O)NO 324, H-H in [H][H] 435